A relaxed molecule, calculated positions (Å). Atoms in no particular order

H1: at (-0.678, 0.417, -1.847)
O2: at (-2.607, -1.094, -1.960)
H3: at (1.938, 2.586, 1.400)
C4: at (-0.774, -0.139, -0.925)
H5: at (-0.103, -0.591, 0.990)
C6: at (1.583, 1.569, 1.441)
H7: at (-3.524, -2.377, -0.954)
C8: at (1.208, 0.924, 0.124)
C9: at (0.069, 0.010, 0.103)
H10: at (2.425, -0.477, 1.345)
C11: at (-1.878, -1.094, -0.823)
H12: at (1.360, 1.516, -0.766)
O13: at (-3.682, -2.038, -1.861)
H14: at (0.967, 1.331, 2.296)
C15: at (2.450, 0.495, 0.877)
O16: at (-2.155, -1.814, 0.110)
H17: at (3.400, 0.775, 0.449)

Bonds of each atom but hydrogen, with their lengths:
O2: C11 1.351, O13 1.434
C4: H1 1.081, C9 1.338, C11 1.463
C6: H3 1.078, C8 1.514, H14 1.080, C15 1.491
C8: C6 1.514, C9 1.461, H12 1.080, C15 1.514
C9: C4 1.338, H5 1.085, C8 1.461
C11: O2 1.351, C4 1.463, O16 1.211
O13: O2 1.434, H7 0.981
C15: C6 1.491, C8 1.514, H10 1.079, H17 1.079
O16: C11 1.211

Double bonds: C4=C9, C11=O16

SMILES: O=C(/C=C/C1CC1)OO

Atoms in the order of the SMILES: O16, C11, C4, C9, C8, C6, C15, O2, O13